# Acidities, computed (isolated molecules, 298.15 K, from a machine-learned potential, ±2 kJ/mol)

## C#CN1CC(C)CC1=O

ion formed: atom, deprotonation enthalpy (kJ/mol)
C#CN1CC(C)[CH-]C1=O: C, 1526
[C-]#CN1CC(C)CC1=O: C, 1560

## CSCNS(=O)(=O)c1cccc(C=O)c1

CSC[N-]S(=O)(=O)c1cccc(C=O)c1: N, 1388

## OCCONc1ccsc1

OCCO[N-]c1ccsc1: N, 1457